Bond dissociation enthalpies (calculated, gas phase, 298.15 K, machine-learned potential, ±0.5 kcal/mol)

NCCOCC1CC1

bond: radicals formed | bond dissociation enthalpy (kcal/mol)
- C-N: [NH2] + [CH2]COCC1CC1 | 87.2
- C-C: [CH2]N + [CH2]OCC1CC1 | 80.4
- C-O: [CH2]CN + [O]CC1CC1 | 86.6
- C-O: NCC[O] + [CH2]C1CC1 | 83.4
- C-C: [CH2]OCCN + [CH]1CC1 | 95.8
- N-H: [NH]CCOCC1CC1 + [H] | 100.6
- C-H: N[CH]COCC1CC1 + [H] | 92.2
- C-H: NC[CH]OCC1CC1 + [H] | 95.6
- C-H: NCCO[CH]C1CC1 + [H] | 93.7
- C-H: NCCOC[C]1CC1 + [H] | 107.6
- C-H: NCCOCC1[CH]C1 + [H] | 108.9

CC(=O)OC1CCCC1O

- C-C: [CH3] + O=[C]OC1CCCC1O | 95.2
- C-O: C[C]=O + [O]C1CCCC1O | 100.4
- C-O: CC([O])=O + OC1[CH]CCC1 | 90.5
- C-O: CC(=O)OC1[CH]CCC1 + [OH] | 96.3
- C-H: [CH2]C(=O)OC1CCCC1O + [H] | 98.4
- C-H: CC(=O)O[C]1CCCC1O + [H] | 97.5
- C-H: CC(=O)OC1[CH]CCC1O + [H] | 99.6
- C-H: CC(=O)OC1C[CH]CC1O + [H] | 98.1
- C-H: CC(=O)OC1CC[CH]C1O + [H] | 98.7
- C-H: CC(=O)OC1CCC[C]1O + [H] | 90.5
- O-H: CC(=O)OC1CCCC1[O] + [H] | 107.8

C=CC(NC=CBr)C(C)C

- C-C: [CH]=C + CC(C)[CH]NC=CBr | 92.7
- C-N: C=C[CH]C(C)C + [NH]C=CBr | 58.7
- C-N: C=CC([NH])C(C)C + [CH]=CBr | 101.3
- C-Br: [CH]=CNC(C=C)C(C)C + [Br] | 84.3
- C-C: C=C[CH]NC=CBr + C[CH]C | 66.0
- C-C: C=CC([CH]C)NC=CBr + [CH3] | 89.2
- C-H: [CH]=CC(NC=CBr)C(C)C + [H] | 111.3
- C-H: C=[C]C(NC=CBr)C(C)C + [H] | 107.8
- C-H: C=C[C](NC=CBr)C(C)C + [H] | 78.8
- N-H: C=CC([N]C=CBr)C(C)C + [H] | 86.5
- C-H: C=CC(N[C]=CBr)C(C)C + [H] | 105.2
- C-H: C=CC(NC=[C]Br)C(C)C + [H] | 113.1
- C-H: C=CC(NC=CBr)[C](C)C + [H] | 97.2
- C-H: [CH2]C(C)C(C=C)NC=CBr + [H] | 101.1

CC(C)(C)c1cnc(Cc2ccccc2)nc1

- C-C: [CH3] + C[C](C)c1cnc(Cc2ccccc2)nc1 | 76.3
- C-C: C[C](C)C + [c]1cnc(Cc2ccccc2)nc1 | 100.8
- C-C: CC(C)(C)c1cn[c]nc1 + [CH2]c1ccccc1 | 90.1
- C-C: [CH2]c1ncc(C(C)(C)C)cn1 + [c]1ccccc1 | 93.2
- C-H: [CH2]C(C)(C)c1cnc(Cc2ccccc2)nc1 + [H] | 102.6
- C-H: CC(C)(C)c1[c]nc(Cc2ccccc2)nc1 + [H] | 104.6
- C-H: CC(C)(C)c1cnc([CH]c2ccccc2)nc1 + [H] | 82.4
- C-H: CC(C)(C)c1cnc(Cc2[c]cccc2)nc1 + [H] | 113.0
- C-H: CC(C)(C)c1cnc(Cc2c[c]ccc2)nc1 + [H] | 112.4
- C-H: CC(C)(C)c1cnc(Cc2cc[c]cc2)nc1 + [H] | 112.8

CCC1C(=O)NC1OC(C)=O

- C-C: [CH3] + [CH2]C1C(=O)NC1OC(C)=O | 89.7
- C-C: [CH2]C + CC(=O)OC1[CH]C(=O)N1 | 91.8
- C-O: CCC1[CH]NC1=O + CC([O])=O | 92.7
- C-O: CCC1C(=O)NC1[O] + C[C]=O | 98.2
- C-C: CCC1C(=O)NC1O[C]=O + [CH3] | 95.6
- C-H: [CH2]CC1C(=O)NC1OC(C)=O + [H] | 101.5
- C-H: C[CH]C1C(=O)NC1OC(C)=O + [H] | 98.7
- C-H: CC[C]1C(=O)NC1OC(C)=O + [H] | 98.3
- N-H: CCC1C(=O)[N]C1OC(C)=O + [H] | 111.2
- C-H: CCC1[C](OC(C)=O)NC1=O + [H] | 100.3
- C-H: [CH2]C(=O)OC1NC(=O)C1CC + [H] | 98.5

C=C(C)C(C)(N)C#N

- C-C: C=[C]C(C)(N)C#N + [CH3] | 101.4
- C-C: C=[C]C + C[C](N)C#N | 81.3
- C-C: C=C(C)[C](N)C#N + [CH3] | 65.0
- C-N: C=C(C)[C](C)C#N + [NH2] | 66.6
- C-C: C=C(C)[C](C)N + [C]#N | 98.5
- C-H: [CH]=C(C)C(C)(N)C#N + [H] | 112.2
- C-H: [CH2]C(=C)C(C)(N)C#N + [H] | 88.7
- C-H: [CH2]C(N)(C#N)C(=C)C + [H] | 103.3
- N-H: C=C(C)C(C)([NH])C#N + [H] | 103.3

CN(CBr)C(=O)CS(C)(=O)=O

- C-N: [CH3] + CS(=O)(=O)CC(=O)[N]CBr | 95.3
- C-N: C[N]C(=O)CS(C)(=O)=O + [CH2]Br | 91.9
- C-Br: [CH2]N(C)C(=O)CS(C)(=O)=O + [Br] | 65.1
- C-N: C[N]CBr + CS(=O)(=O)C[C]=O | 96.3
- C-C: CN([C]=O)CBr + [CH2]S(C)(=O)=O | 89.8
- C-S: [CH2]C(=O)N(C)CBr + C[S](=O)=O | 68.3
- C-S: CN(CBr)C(=O)C[S](=O)=O + [CH3] | 74.8
- C-H: [CH2]N(CBr)C(=O)CS(C)(=O)=O + [H] | 95.4
- C-H: CN([CH]Br)C(=O)CS(C)(=O)=O + [H] | 97.8
- C-H: CN(CBr)C(=O)[CH]S(C)(=O)=O + [H] | 102.0
- C-H: [CH2]S(=O)(=O)CC(=O)N(C)CBr + [H] | 104.6

CC(=O)OC(=O)Cc1ccc(N)cc1

- C-C: [CH3] + Nc1ccc(CC(=O)O[C]=O)cc1 | 92.1
- C-O: C[C]=O + Nc1ccc(CC([O])=O)cc1 | 90.7
- C-O: CC([O])=O + Nc1ccc(C[C]=O)cc1 | 90.8
- C-C: CC(=O)O[C]=O + [CH2]c1ccc(N)cc1 | 77.8
- C-C: [CH2]C(=O)OC(C)=O + Nc1cc[c]cc1 | 100.3
- C-N: CC(=O)OC(=O)Cc1cc[c]cc1 + [NH2] | 104.7
- C-H: [CH2]C(=O)OC(=O)Cc1ccc(N)cc1 + [H] | 98.9
- C-H: CC(=O)OC(=O)[CH]c1ccc(N)cc1 + [H] | 82.6
- C-H: CC(=O)OC(=O)Cc1[c]cc(N)cc1 + [H] | 112.9
- C-H: CC(=O)OC(=O)Cc1c[c]c(N)cc1 + [H] | 113.3
- N-H: CC(=O)OC(=O)Cc1ccc([NH])cc1 + [H] | 91.4